Reaction energies, computed (gas phase, 298.15 K, ±0.7 kcal/mol)

reaction,heat of reaction (kcal/mol),ΔG (kcal/mol)
FC(F)(F)C1CCS1 + ClCl (chlorine) -> FC(F)(F)C1(Cl)CCS1 + Cl (hydrogen chloride),-26.6,-25.7
FC(F)(F)C1CCS1 + ClCl (chlorine) -> FC(F)(F)C1CC(Cl)S1 + Cl (hydrogen chloride),-29.3,-28.8
FC(F)(F)C1CCS1 + C (methane) -> CC1CCS1 + FC(F)F (fluoroform),7.0,5.2
FC(F)(F)C1CCS1 + OO (hydrogen peroxide) -> O=S1CCC1C(F)(F)F + O (water),-52.1,-50.9
COCC(=O)NCN(C)C + ClCl (chlorine) -> COCC(=O)NC(Cl)N(C)C + Cl (hydrogen chloride),-32.9,-32.0
COCC(=O)NCN(C)C + C (methane) -> CCOC + CN(C)CNC=O,9.3,7.1
COCC(=O)NCN(C)C + O (water) -> CN(C)CN + COCC(=O)O,9.6,8.1
COCC(=O)NCN(C)C + C (methane) -> CC(=O)NCN(C)C + COC (dimethyl ether),5.9,3.7
COCC(=O)NCN(C)C + ClCl (chlorine) -> COC(Cl)C(=O)NCN(C)C + Cl (hydrogen chloride),-29.9,-29.1
CC(CCc1ccccc1)CCC1CC1 + ClCl (chlorine) -> CC(CCc1cccc(Cl)c1)CCC1CC1 + Cl (hydrogen chloride),-30.1,-29.3
CC(CCc1ccccc1)CCC1CC1 + O[N+](=O)[O-] (nitric acid) -> CC(CCc1ccccc1[N+](=O)[O-])CCC1CC1 + O (water),-28.7,-26.6
CC(CCc1ccccc1)CCC1CC1 + O[N+](=O)[O-] (nitric acid) -> CC(CCc1ccc([N+](=O)[O-])cc1)CCC1CC1 + O (water),-31.4,-29.4
CC(CCc1ccccc1)CCC1CC1 + ClCl (chlorine) -> CC(Cl)(CCc1ccccc1)CCC1CC1 + Cl (hydrogen chloride),-33.9,-33.0
CC(CCc1ccccc1)CCC1CC1 + ClCl (chlorine) -> CC(CCc1ccccc1Cl)CCC1CC1 + Cl (hydrogen chloride),-30.4,-29.4
CC(CCc1ccccc1)CCC1CC1 + [H][H] (hydrogen) -> CC(C)CCC(C)CCc1ccccc1,-38.0,-29.5
CC(CCc1ccccc1)CCC1CC1 + C (methane) -> CCCC1CC1 + CCCCc1ccccc1,3.9,0.2
CC(CCc1ccccc1)CCC1CC1 + ClCl (chlorine) -> CC(CCc1ccccc1)CC(Cl)C1CC1 + Cl (hydrogen chloride),-32.7,-31.5